Dissociation curves (calculated, gas phase, molecules kept rigid in the shapes that they have in contact, zero with the same shapes far apart, from a machine-learned potential, ±0.1 kcal/mol)

**O=C1NC[C@@H]1S and c1ccoc1, H···O**

distance (Å): energy (kcal/mol)
- 1.69: -2.1
- 1.89: -5.4
- 2.09: -6.1
- 2.29: -5.7
- 2.49: -5.0
- 2.79: -3.8
- 3.09: -2.8
- 3.59: -1.7
- 4.09: -1.0
- 5.09: -0.4
- 6.09: -0.2
- 8.09: -0.1

**C=C=CC(C)C and Cl, C···Cl**

- 3.13: -1.8
- 3.33: -3.8
- 3.53: -4.2
- 3.73: -4.0
- 3.93: -3.4
- 4.23: -2.6
- 4.53: -1.9
- 5.03: -1.1
- 5.53: -0.6
- 6.53: -0.2
- 7.53: -0.1
- 9.53: 0.0

**CC=C=CCCl and ClC(Cl)Cl, Cl···H**

- 2.21: -3.5
- 2.41: -4.9
- 2.61: -5.3
- 2.81: -5.1
- 3.01: -4.6
- 3.31: -3.9
- 3.61: -3.1
- 4.11: -2.1
- 4.61: -1.4
- 5.61: -0.6
- 6.61: -0.3
- 8.61: -0.1

**CSC=N and CS, S···S**

- 3.48: -2.7
- 3.68: -4.0
- 3.88: -4.4
- 4.08: -4.2
- 4.28: -3.7
- 4.58: -2.9
- 4.88: -2.3
- 5.38: -1.4
- 5.88: -0.9
- 6.88: -0.4
- 7.88: -0.2
- 9.88: -0.1